## C50 fullerenes with a closed shell (from a machine-learned potential, ±0.17 eV), calculated

| cage | pairs of pentagons that share an edge | roundness (shortest over longest axis) | energy above the lowest C50 cage with a closed shell (eV) |
| --- | --- | --- | --- |
| C50 no. 44 | 10 | 0.73 | 4.52 |
| C50 no. 176 | 10 | 0.75 | 4.85 |
| C50 no. 130 | 10 | 0.71 | 5.13 |
| C50 no. 79 | 12 | 0.60 | 7.01 |


## C52 fullerenes with a closed shell (±4 kcal/mol)

cage,pairs of pentagons that share an edge,roundness (shortest over longest axis),energy above the lowest C52 cage with a closed shell (kcal/mol)
C52 no. 384,7,0.83,35.0
C52 no. 402,7,0.84,43.4
C52 no. 411,7,0.84,48.0
C52 no. 215,8,0.79,56.8
C52 no. 288,8,0.81,65.5
C52 no. 386,8,0.72,66.0
C52 no. 346,8,0.75,75.8
C52 no. 276,8,0.74,76.0
C52 no. 217,9,0.78,78.7
C52 no. 146,9,0.68,79.2
C52 no. 270,9,0.80,93.9
C52 no. 211,9,0.72,97.1
C52 no. 321,9,0.68,98.4
C52 no. 194,9,0.66,99.7
C52 no. 123,10,0.67,104.0
C52 no. 136,10,0.67,108.2
C52 no. 203,10,0.75,108.7
C52 no. 40,10,0.65,108.8
C52 no. 81,10,0.67,113.7
C52 no. 149,10,0.67,116.3
C52 no. 111,10,0.62,117.9
C52 no. 57,11,0.68,119.1
C52 no. 60,10,0.65,120.0
C52 no. 132,10,0.63,125.7
C52 no. 39,11,0.65,127.3
C52 no. 118,11,0.64,137.8
C52 no. 181,11,0.64,146.7
C52 no. 8,13,0.59,172.4
C52 no. 15,15,0.53,217.8
C52 no. 2,18,0.46,274.4


## C60 fullerenes with a closed shell (from a machine-learned potential, ±0.17 eV)

{"cage": "C60 no. 714", "pairs of pentagons that share an edge": "9", "roundness (shortest over longest axis)": "0.64", "energy above the lowest C60 cage with a closed shell (eV)": "9.84"}
{"cage": "C60 no. 1697", "pairs of pentagons that share an edge": "6", "roundness (shortest over longest axis)": "0.78", "energy above the lowest C60 cage with a closed shell (eV)": "6.28"}
{"cage": "C60 no. 820", "pairs of pentagons that share an edge": "7", "roundness (shortest over longest axis)": "0.73", "energy above the lowest C60 cage with a closed shell (eV)": "7.02"}
{"cage": "C60 no. 1346", "pairs of pentagons that share an edge": "7", "roundness (shortest over longest axis)": "0.79", "energy above the lowest C60 cage with a closed shell (eV)": "6.34"}
{"cage": "C60 no. 1607", "pairs of pentagons that share an edge": "7", "roundness (shortest over longest axis)": "0.74", "energy above the lowest C60 cage with a closed shell (eV)": "6.71"}
{"cage": "C60 no. 412", "pairs of pentagons that share an edge": "8", "roundness (shortest over longest axis)": "0.69", "energy above the lowest C60 cage with a closed shell (eV)": "7.86"}
{"cage": "C60 no. 1033", "pairs of pentagons that share an edge": "10", "roundness (shortest over longest axis)": "0.70", "energy above the lowest C60 cage with a closed shell (eV)": "10.51"}
{"cage": "C60 no. 367", "pairs of pentagons that share an edge": "9", "roundness (shortest over longest axis)": "0.62", "energy above the lowest C60 cage with a closed shell (eV)": "9.58"}
{"cage": "C60 no. 1645", "pairs of pentagons that share an edge": "6", "roundness (shortest over longest axis)": "0.80", "energy above the lowest C60 cage with a closed shell (eV)": "6.20"}
{"cage": "C60 no. 352", "pairs of pentagons that share an edge": "8", "roundness (shortest over longest axis)": "0.65", "energy above the lowest C60 cage with a closed shell (eV)": "8.15"}
{"cage": "C60 no. 258", "pairs of pentagons that share an edge": "11", "roundness (shortest over longest axis)": "0.68", "energy above the lowest C60 cage with a closed shell (eV)": "9.52"}
{"cage": "C60 no. 1203", "pairs of pentagons that share an edge": "8", "roundness (shortest over longest axis)": "0.65", "energy above the lowest C60 cage with a closed shell (eV)": "8.23"}

Over 1435 cages, each further pair of touching pentagons costs about 0.98 eV.


## C60 fullerenes with a closed shell (from a machine-learned potential, ±17 kJ/mol)

cage          pairs of pentagons that share an edge  roundness (shortest over longest axis)  energy above the lowest C60 cage with a closed shell (kJ/mol)
C60 no. 1161  6                                      0.71                                    577
C60 no. 1086  7                                      0.75                                    614
C60 no. 1768  7                                      0.86                                    640
C60 no. 724   7                                      0.68                                    676
C60 no. 1534  7                                      0.70                                    738
C60 no. 131   9                                      0.62                                    869
C60 no. 564   9                                      0.65                                    874
C60 no. 668   9                                      0.63                                    955


## Isomers of C50 with a closed shell (machine-learned potential, ±0.17 eV)

C50 no. 248: pairs of pentagons that share an edge 7; roundness (shortest over longest axis) 0.85; energy above the lowest C50 cage with a closed shell 1.83 eV. C50 no. 52: pairs of pentagons that share an edge 9; roundness (shortest over longest axis) 0.71; energy above the lowest C50 cage with a closed shell 3.66 eV. C50 no. 139: pairs of pentagons that share an edge 11; roundness (shortest over longest axis) 0.64; energy above the lowest C50 cage with a closed shell 7.10 eV. C50 no. 138: pairs of pentagons that share an edge 12; roundness (shortest over longest axis) 0.59; energy above the lowest C50 cage with a closed shell 8.76 eV.


## Isomers of C58 with a closed shell (from a machine-learned potential, ±4 kcal/mol)

cage,pairs of pentagons that share an edge,roundness (shortest over longest axis),energy above the lowest C58 cage with a closed shell (kcal/mol)
C58 no. 807,6,0.70,47.9
C58 no. 935,7,0.74,74.1
C58 no. 714,7,0.69,79.0
C58 no. 473,8,0.75,81.6
C58 no. 195,10,0.73,120.7
C58 no. 652,9,0.68,128.2
C58 no. 318,10,0.66,137.3
C58 no. 133,12,0.60,175.0